Computed reaction thermochemistry (isolated molecules, 298.15 K, ±2 kJ/mol):

reaction,type,reaction enthalpy (kJ/mol),Gibbs energy of reaction (kJ/mol)
CC1(CO)CCCO1 + C (methane) -> CC1(C)CCCO1 + CO (methanol),exchange of groups with methane,32,23